Electron affinities of radicals (computed, isolated molecules, 298.15 K, ±2 kJ/mol)

radical: anion; electron affinity (kJ/mol)
[NH]CC1CCSC1: [NH-]CC1CCSC1; 98
[CH2]C(=O)OCC(C)(C)C(C)(C)C: [CH2-]C(=O)OCC(C)(C)C(C)(C)C; 181
COC(=N)[CH]C(N)=O: COC(=N)[CH-]C(N)=O; 223
[CH2]C(=O)CC=NCC(F)(F)F: [CH2-]C(=O)CC=NCC(F)(F)F; 225
[O]CC1CCC1c1ccc(Cl)cc1: [O-]CC1CCC1c1ccc(Cl)cc1; 226
[CH2]S(=O)(=O)OCc1ccc(F)cc1: [CH2-]S(=O)(=O)OCc1ccc(F)cc1; 248
C#CC1(C(N)=O)C(NS(=O)(=O)[C]2CC2)C1(Br)B(O)O[Si](C)(C)C: C#CC1(C(N)=O)C(NS(=O)(=O)[C-]2CC2)C1(Br)B(O)O[Si](C)(C)C; 250
CCCNC(=O)CC(=O)O[O]: CCCNC(=O)CC(=O)O[O-]; 264
CC(=O)[CH]C=NCC(F)(F)F: CC(=O)[CH-]C=NCC(F)(F)F; 265
[O]CCCC(Br)CO: [O-]CCCC(Br)CO; 277
[O]CC(Br)CCCO: [O-]CC(Br)CCCO; 298
[O]B(O)CO[SiH3]: [O-]B(O)CO[SiH3]; 303
CCCNC(=O)[CH]C(=O)OO: CCCNC(=O)[CH-]C(=O)OO; 303
CCC[N]C(=O)CC(=O)OO: CCC[N-]C(=O)CC(=O)OO; 309
COC(=N)CC([NH])=O: COC(=N)CC([NH-])=O; 317
C#CC1(C(N)=O)C([N]S(=O)(=O)C2CC2)C1(Br)B(O)O[Si](C)(C)C: C#CC1(C(N)=O)C([N-]S(=O)(=O)C2CC2)C1(Br)B(O)O[Si](C)(C)C; 336
C#CC1(C(N)=O)C(NS(=O)(=O)C2CC2)C1(Br)B([O])O[Si](C)(C)C: C#CC1(C(N)=O)C(NS(=O)(=O)C2CC2)C1(Br)B([O-])O[Si](C)(C)C; 397
[C]#CC1(C(N)=O)C(NS(=O)(=O)C2CC2)C1(Br)B(O)O[Si](C)(C)C: [C-]#CC1(C(N)=O)C(NS(=O)(=O)C2CC2)C1(Br)B(O)O[Si](C)(C)C; 412